Bonds broken and formed (calculated, gas phase, 298.15 K, bond dissociation enthalpies in kJ/mol, ±2 kJ/mol)

CC(=O)CC1CC1Oc1ccccc1 + ClCl → CC(=O)Cl + ClCC1CC1Oc1ccccc1: ΔH -107.4 kJ/mol
  broken: C-C in CC(=O)CC1CC1Oc1ccccc1 343.8, Cl-Cl in ClCl 242.0
  formed: C-Cl in CC(=O)Cl 352.4, C-Cl in ClCC1CC1Oc1ccccc1 340.8

C=Cc1cc(C#N)c(C(C)=O)o1 + Br → CBr + C=Cc1cc(C#N)c(C=O)o1: ΔH 52.9 kJ/mol
  broken: C-C in C=Cc1cc(C#N)c(C(C)=O)o1 367.2, Br-H in Br 364.7
  formed: C-Br in CBr 293.5, C-H in C=Cc1cc(C#N)c(C=O)o1 385.5